## Computed conformers of CC(=O)[C@@H]1CC[C@H](CCO)C1 (isolated molecules, atoms numbered as in the SMILES, hydrogens last, machine-learned potential, ±0.1 kcal/mol)

conformer: shape, ΔE (kcal/mol)
1: C1-C2-C4-C5 -86°; C6-C7-C8-C9 -179°; C7-C8-C9-O10 -60°; C8-C9-O10-H25 -180°, 0.00
2: C1-C2-C4-C5 -170°; C6-C7-C8-C9 170°; C7-C8-C9-O10 65°; C8-C9-O10-H25 176°, 0.62
3: C1-C2-C4-C5 -170°; C6-C7-C8-C9 63°; C7-C8-C9-O10 176°; C8-C9-O10-H25 176°, 0.67
4: C1-C2-C4-C5 -169°; C6-C7-C8-C9 178°; C7-C8-C9-O10 179°; C8-C9-O10-H25 59°, 0.71
5: C1-C2-C4-C5 -168°; C6-C7-C8-C9 179°; C7-C8-C9-O10 -176°; C8-C9-O10-H25 -61°, 0.75